Geometry and vibrations (calculated, isolated molecules, Å, at the energy minimum):

**CC(=O)C[C@@H](C=O)/C=C\CO, C8H12O3**

23
CC(=O)C[C@@H](C=O)/C=C\CO C8H12O3
C -3.1459 0.0709 -0.5853
C -1.7855 0.0263 0.0534
O -1.4572 0.8442 0.8911
C -0.8822 -1.0977 -0.3911
C 0.5696 -0.9348 0.0252
C 1.3353 -2.2224 -0.1769
O 0.8618 -3.2399 -0.6230
C 1.2664 0.1476 -0.7593
C 1.7941 1.2921 -0.3166
C 1.8273 1.8856 1.0623
O 1.1092 1.2085 2.0630
H -3.0360 0.3097 -1.6437
H -3.6224 -0.9073 -0.5257
H -3.7626 0.8219 -0.1023
H -0.9670 -1.2136 -1.4743
H -1.2919 -2.0237 0.0234
H 0.6448 -0.7067 1.0885
H 2.3988 -2.1739 0.1148
H 1.3422 -0.0509 -1.8250
H 2.2643 1.9302 -1.0591
H 1.4883 2.9251 0.9766
H 2.8654 1.9300 1.3971
H 0.1830 1.1787 1.7867

Harmonic vibrations (cm^-1): 49, 68, 84, 91, 116, 136, 168, 183, 233, 269, 315, 356, 398, 473, 480, 597, 651, 685, 726, 754, 807, 864, 882, 901, 969, 987, 990, 1023, 1057, 1087, 1129, 1160, 1196, 1219, 1259, 1288, 1295, 1321, 1393, 1408, 1410, 1420, 1434, 1454, 1468, 1473, 1486, 1496, 1712, 1761, 1772, 2944, 2990, 3037, 3046, 3062, 3073, 3092, 3116, 3120, 3144, 3166, 3699
Zero-point energy: 119.3 kcal/mol
Entropy at 298.15 K (vibrations below 60 cm^-1 counted as 60): 461.3 J/(mol K)
Rotational constants (GHz): 1.070, 0.966, 0.598

**CC(C)[C@@]1(NC(=O)[C@H]2CCCNC2)COCO[C@@H]1C#N, C14H23N3O3**

43
CC(C)[C@@]1(NC(=O)[C@H]2CCCNC2)COCO[C@@H]1C#N C14H23N3O3
C 0.0451 -1.0016 -2.9726
C -1.1849 -0.6760 -2.1286
C -2.4435 -1.1386 -2.8593
C -1.0367 -1.1673 -0.6634
N 0.1066 -0.4880 -0.0547
C 0.1546 0.8467 0.2202
O -0.7469 1.6177 -0.0681
C 1.3987 1.3041 0.9499
C 1.9876 2.5490 0.2888
C 3.1551 3.0866 1.1083
C 2.7273 3.3280 2.5526
N 2.1345 2.1565 3.1899
C 1.0319 1.6158 2.4125
C -2.2889 -0.8950 0.1947
O -3.3492 -1.7884 -0.1075
C -2.9540 -3.1069 0.0574
O -1.9087 -3.4534 -0.8315
C -0.7525 -2.6912 -0.5904
C -0.1550 -3.0651 0.7174
N 0.3393 -3.3342 1.7279
H 0.9747 -0.7557 -2.4599
H 0.0130 -0.4234 -3.8949
H 0.0709 -2.0542 -3.2609
H -1.2420 0.4085 -2.0250
H -2.4593 -2.2200 -2.9853
H -3.3527 -0.8489 -2.3406
H -2.4535 -0.6816 -3.8489
H 0.8675 -1.0414 0.2999
H 2.1474 0.5043 0.9476
H 2.3003 2.3215 -0.7319
H 1.1973 3.2996 0.2229
H 3.5294 4.0126 0.6685
H 3.9796 2.3671 1.0941
H 3.5710 3.6576 3.1579
H 1.9793 4.1251 2.5785
H 2.8438 1.4438 3.3128
H 0.2230 2.3501 2.4079
H 0.6601 0.7185 2.9090
H -2.0120 -0.9942 1.2515
H -2.6519 0.1114 0.0185
H -3.7926 -3.7439 -0.1983
H -2.6219 -3.2840 1.0894
H -0.0315 -2.9715 -1.3564

Harmonic vibrations (cm^-1): 9, 29, 42, 61, 78, 94, 120, 153, 160, 178, 195, 213, 237, 242, 264, 271, 290, 304, 321, 351, 360, 371, 389, 402, 432, 449, 454, 466, 526, 542, 548, 591, 619, 682, 747, 762, 778, 811, 843, 872, 889, 898, 925, 934, 941, 953, 963, 976, 982, 989, 999, 1034, 1056, 1072, 1100, 1110, 1119, 1132, 1136, 1158, 1174, 1179, 1201, 1211, 1216, 1225, 1242, 1258, 1283, 1305, 1317, 1332, 1348, 1350, 1359, 1364, 1369, 1373, 1378, 1385, 1395, 1404, 1408, 1418, 1429, 1441, 1484, 1491, 1492, 1496, 1500, 1502, 1507, 1507, 1516, 1522, 1527, 1550, 1737, 2279, 2983, 3000, 3010, 3016, 3029, 3030, 3036, 3038, 3046, 3068, 3075, 3087, 3091, 3094, 3101, 3106, 3117, 3119, 3150, 3162, 3166, 3507, 3620
Zero-point energy: 234.1 kcal/mol
Entropy at 298.15 K (vibrations below 60 cm^-1 counted as 60): 599.3 J/(mol K)
Rotational constants (GHz): 0.644, 0.195, 0.177

**O=S(=O)(Nc1cc(Br)ccn1)c1cnnn1B(O)O, C7H7BBrN5O4S**

26
O=S(=O)(Nc1cc(Br)ccn1)c1cnnn1B(O)O C7H7BBrN5O4S
O -0.5903 -0.3340 -2.8172
S -1.2136 -0.7368 -1.6054
O -2.4298 -1.4652 -1.5833
N -1.4635 0.5852 -0.6764
C -0.4288 1.4854 -0.3334
C 0.4678 1.9752 -1.2835
C 1.4268 2.8624 -0.8294
Br 2.6857 3.5573 -2.0398
C 1.4592 3.2534 0.5028
C 0.4983 2.7134 1.3432
N -0.4271 1.8341 0.9493
C 0.0109 -1.6652 -0.7617
C 1.2335 -2.0511 -1.2390
N 1.8438 -2.8134 -0.2880
N 1.0604 -2.9040 0.7348
N -0.0820 -2.2095 0.4855
B -1.0665 -2.1640 1.5907
O -2.1370 -1.3538 1.4504
O -0.8433 -2.9091 2.6855
H -2.0292 0.3429 0.1320
H 0.4066 1.6756 -2.3167
H 2.1966 3.9499 0.8692
H 0.4722 2.9897 2.3885
H 1.6843 -1.8349 -2.1894
H -2.7199 -1.3859 2.2120
H -0.0151 -3.3975 2.6195

Harmonic vibrations (cm^-1): 11, 20, 36, 80, 92, 122, 144, 148, 174, 196, 220, 231, 295, 306, 316, 342, 352, 395, 413, 453, 500, 511, 553, 579, 604, 628, 642, 649, 658, 689, 696, 719, 738, 758, 839, 884, 895, 909, 959, 984, 987, 1004, 1022, 1049, 1102, 1116, 1119, 1124, 1140, 1212, 1260, 1266, 1268, 1300, 1306, 1364, 1394, 1438, 1463, 1481, 1510, 1519, 1538, 1610, 1626, 3188, 3228, 3245, 3293, 3511, 3797, 3864
Zero-point energy: 107.3 kcal/mol
Entropy at 298.15 K (vibrations below 60 cm^-1 counted as 60): 554.3 J/(mol K)
Rotational constants (GHz): 0.484, 0.157, 0.153

**C=Cc1ccc(-c2ccc(C(F)(F)F)cc2)s1, C13H9F3S**

26
C=Cc1ccc(-c2ccc(C(F)(F)F)cc2)s1 C13H9F3S
C -3.2411 -2.2024 3.5936
C -2.1148 -2.7738 3.1532
C -1.1943 -2.2056 2.1850
C -0.0278 -2.7712 1.7332
C 0.6539 -1.9682 0.7871
C 0.0039 -0.7904 0.5167
C 0.3988 0.2682 -0.4134
C 1.7427 0.4216 -0.7770
C 2.1259 1.4094 -1.6682
C 1.1712 2.2707 -2.2029
C 1.5997 3.3117 -3.1916
F 0.6824 4.2706 -3.3461
F 2.7415 3.9060 -2.8227
F 1.8193 2.7814 -4.4046
C -0.1644 2.1384 -1.8473
C -0.5455 1.1414 -0.9594
S -1.4502 -0.6710 1.4412
H -3.5615 -1.2301 3.2436
H -3.8660 -2.6996 4.3193
H -1.8280 -3.7482 3.5308
H 0.3174 -3.7376 2.0697
H 1.5728 -2.2594 0.3016
H 2.4916 -0.2250 -0.3426
H 3.1660 1.5232 -1.9382
H -0.9036 2.8070 -2.2622
H -1.5897 1.0329 -0.6986

Harmonic vibrations (cm^-1): 5, 36, 44, 68, 80, 119, 160, 199, 216, 226, 287, 362, 396, 406, 411, 423, 478, 498, 524, 583, 586, 592, 606, 642, 680, 689, 711, 752, 759, 790, 819, 850, 858, 897, 916, 971, 977, 990, 1002, 1013, 1035, 1076, 1094, 1132, 1176, 1206, 1210, 1226, 1251, 1277, 1316, 1324, 1344, 1359, 1362, 1442, 1451, 1507, 1553, 1584, 1621, 1665, 1673, 3150, 3164, 3186, 3194, 3207, 3210, 3216, 3222, 3248
Zero-point energy: 116.2 kcal/mol
Entropy at 298.15 K (vibrations below 60 cm^-1 counted as 60): 515.9 J/(mol K)
Rotational constants (GHz): 1.566, 0.156, 0.146

**CC(C)[C@@H]1C=C1[C@@H]1CO1, C8H12O**

21
CC(C)[C@@H]1C=C1[C@@H]1CO1 C8H12O
C 1.0762 -0.2174 -2.4370
C 0.2421 -0.3968 -1.1730
C 0.8298 -1.4874 -0.2905
C 0.1166 0.9346 -0.4490
C 1.0922 1.3620 0.6207
C -0.0970 1.0433 1.0311
C -1.0628 0.8629 2.1035
C -2.1431 -0.1195 1.9583
O -2.4071 1.2698 1.8073
H 1.1199 -1.1389 -3.0177
H 0.6631 0.5653 -3.0735
H 2.0975 0.0669 -2.1762
H -0.7667 -0.7007 -1.4729
H 1.8438 -1.2271 0.0182
H 0.2409 -1.6384 0.6148
H 0.8745 -2.4328 -0.8302
H -0.3169 1.7162 -1.0720
H 2.0910 1.6858 0.8465
H -0.7335 1.1239 3.1014
H -2.5608 -0.5754 2.8466
H -2.1994 -0.6962 1.0435

Harmonic vibrations (cm^-1): 58, 71, 91, 161, 229, 241, 250, 283, 354, 410, 502, 537, 597, 696, 737, 804, 840, 874, 924, 935, 966, 973, 991, 1041, 1085, 1105, 1135, 1157, 1160, 1174, 1203, 1256, 1289, 1346, 1352, 1387, 1400, 1409, 1428, 1491, 1496, 1508, 1514, 1521, 1821, 3004, 3025, 3030, 3066, 3098, 3102, 3108, 3111, 3113, 3157, 3209, 3279
Zero-point energy: 113.1 kcal/mol
Entropy at 298.15 K (vibrations below 60 cm^-1 counted as 60): 407.2 J/(mol K)
Rotational constants (GHz): 3.205, 0.960, 0.890

**Cc1cccc(CNC2CCC2)c1[Si](C)(C)C, C15H25NSi**

42
Cc1cccc(CNC2CCC2)c1[Si](C)(C)C C15H25NSi
C 0.4359 -3.1908 2.3364
C 0.4072 -1.6846 2.4143
C 0.9541 -1.1122 3.5653
C 1.0066 0.2607 3.7299
C 0.5423 1.0765 2.7093
C -0.0053 0.5314 1.5500
C -0.3749 1.4987 0.4557
N 0.4169 1.2230 -0.7402
C 0.2379 2.2128 -1.7723
C 0.7594 3.6690 -1.6139
C 1.1350 3.6250 -3.1118
C 1.1114 2.0824 -3.0295
C -0.1215 -0.8692 1.3873
Si -0.9493 -1.6787 -0.1261
C -2.0055 -3.1401 0.4199
C -2.1872 -0.6090 -1.0403
C 0.3430 -2.2706 -1.3402
H -0.5172 -3.6260 2.6338
H 0.6620 -3.5462 1.3335
H 1.2011 -3.5790 3.0062
H 1.3506 -1.7620 4.3349
H 1.4279 0.6906 4.6280
H 0.6159 2.1525 2.8020
H -1.4279 1.4153 0.1861
H -0.2234 2.5212 0.8249
H 1.3964 1.1817 -0.4795
H -0.8202 2.2349 -2.0466
H 0.0704 4.4398 -1.2757
H 1.6523 3.6795 -0.9859
H 2.0638 4.1009 -3.4142
H 0.3244 4.0006 -3.7338
H 2.0944 1.6919 -2.7609
H 0.7186 1.5152 -3.8699
H -2.5470 -2.9229 1.3424
H -1.4475 -4.0620 0.5661
H -2.7494 -3.3256 -0.3575
H -1.7245 0.2071 -1.5882
H -2.9604 -0.2101 -0.3819
H -2.6855 -1.2588 -1.7638
H -0.1255 -2.8438 -2.1429
H 0.8501 -1.4125 -1.7806
H 1.0941 -2.9067 -0.8705

Harmonic vibrations (cm^-1): 28, 44, 63, 70, 78, 118, 139, 145, 157, 168, 188, 203, 210, 225, 232, 248, 257, 258, 298, 306, 326, 392, 406, 452, 480, 506, 541, 566, 587, 645, 665, 686, 691, 701, 734, 763, 773, 778, 783, 791, 810, 829, 854, 866, 874, 906, 913, 934, 939, 952, 990, 993, 1008, 1036, 1058, 1067, 1076, 1082, 1151, 1158, 1186, 1193, 1197, 1225, 1250, 1255, 1260, 1265, 1271, 1274, 1278, 1282, 1293, 1297, 1302, 1359, 1411, 1419, 1452, 1456, 1465, 1469, 1471, 1476, 1479, 1484, 1487, 1488, 1495, 1505, 1512, 1518, 1530, 1611, 1635, 2978, 3026, 3027, 3029, 3036, 3047, 3048, 3054, 3072, 3082, 3097, 3102, 3106, 3116, 3118, 3120, 3123, 3130, 3136, 3136, 3154, 3166, 3172, 3197, 3490
Zero-point energy: 230.9 kcal/mol
Entropy at 298.15 K (vibrations below 60 cm^-1 counted as 60): 594.1 J/(mol K)
Rotational constants (GHz): 0.608, 0.283, 0.220